Geometry and vibrations, computed (gas phase, Å, at the energy minimum):

OC[C@H](B(O)O)C1CCCCC1, C8H17BO3

Harmonic vibrations (cm^-1): 30, 43, 95, 105, 142, 201, 228, 259, 294, 322, 331, 385, 425, 439, 481, 490, 522, 532, 591, 657, 698, 783, 798, 811, 862, 901, 910, 928, 944, 977, 1010, 1015, 1049, 1061, 1070, 1095, 1108, 1120, 1128, 1144, 1192, 1217, 1229, 1272, 1294, 1295, 1304, 1343, 1346, 1369, 1377, 1387, 1389, 1390, 1405, 1413, 1421, 1450, 1484, 1489, 1492, 1496, 1509, 1531, 2980, 2990, 2995, 2997, 3015, 3021, 3023, 3027, 3053, 3073, 3074, 3079, 3087, 3099, 3802, 3848, 3892
Zero-point energy: 7.013 eV
Entropy at 298.15 K (vibrations below 60 cm^-1 counted as 60): 459.3 J/(mol K)
Rotational constants (GHz): 1.354, 0.619, 0.484

29
C8H17BO3
C 0.1181 0.0646 0.0778
C -0.9791 -0.9765 0.3088
H 0.3083 2.9803 -1.8537
C 1.8387 -1.7403 0.5147
C -0.3682 1.1661 -0.8872
C 0.7208 2.2014 -1.2020
H -0.3287 -1.6787 2.2311
H 0.5710 3.1459 0.4750
O -1.4846 2.8503 0.6354
O 1.2928 2.7759 -0.0419
O -2.9393 1.6393 -0.7182
C -0.5295 -2.0971 1.2404
H 1.5446 1.7379 -1.7414
H -2.3181 3.2398 0.9098
B -1.6555 1.8865 -0.3222
H 0.5121 -3.2523 -0.2406
H 2.1092 -1.3119 1.4843
H 2.1942 0.1174 -0.5066
C 0.7332 -2.7685 0.7161
H 1.0607 -3.5525 1.4004
H -1.8756 -0.4992 0.7134
H 2.7369 -2.2172 0.1193
H -0.6216 0.6784 -1.8389
H -2.9992 0.9523 -1.3815
H -1.2613 -1.4094 -0.6591
H 1.2109 -1.0240 -1.4177
H -1.3311 -2.8276 1.3607
H 0.3467 0.5355 1.0396
C 1.3938 -0.6164 -0.4159

OC[C@H](/C(=N/c1ccccc1)[C@H]1CCS[C@H]2CCN[C@H]21)C(F)(F)F, C17H21F3N2OS

Harmonic vibrations (cm^-1): 28, 42, 44, 55, 58, 80, 100, 110, 118, 146, 150, 163, 177, 206, 227, 252, 266, 280, 298, 304, 354, 368, 410, 413, 420, 466, 476, 499, 551, 556, 578, 593, 619, 626, 662, 689, 700, 713, 718, 745, 758, 772, 787, 796, 814, 826, 854, 886, 900, 911, 918, 925, 947, 977, 985, 1001, 1004, 1015, 1015, 1035, 1043, 1046, 1058, 1081, 1085, 1094, 1109, 1113, 1155, 1166, 1171, 1176, 1188, 1193, 1204, 1218, 1227, 1245, 1258, 1265, 1276, 1290, 1302, 1312, 1318, 1320, 1336, 1344, 1350, 1350, 1352, 1374, 1379, 1385, 1418, 1421, 1471, 1478, 1482, 1498, 1498, 1510, 1518, 1522, 1525, 1625, 1645, 1681, 3030, 3037, 3038, 3038, 3056, 3061, 3071, 3078, 3088, 3101, 3104, 3108, 3112, 3133, 3178, 3182, 3192, 3197, 3210, 3469, 3484
Zero-point energy: 10.007 eV
Entropy at 298.15 K (vibrations below 60 cm^-1 counted as 60): 639.0 J/(mol K)
Rotational constants (GHz): 0.245, 0.205, 0.152

45
C17H21F3N2OS
C -0.2644 -1.0116 2.5516
C 2.6662 2.0456 -0.2776
C 0.8373 -2.4564 -1.6777
H 0.7483 -0.2454 4.2728
H -1.1713 -0.0414 -0.6636
H 0.0751 -2.0286 2.7438
H 1.1981 0.0104 -0.8626
H -0.5803 -2.9511 -4.7208
H 0.0797 1.5645 -2.3571
H 2.4382 1.8824 -2.4503
C -1.8700 2.4434 -0.1827
H 2.1397 0.2206 1.9157
F -1.9555 0.3455 3.5709
C -0.3716 -0.9562 1.0322
N 1.6427 1.4182 0.5841
H -2.4028 1.9876 -1.0201
C -0.3173 -2.2733 -0.9166
H 3.4647 1.3252 -0.4473
C -1.6009 -0.9146 3.2677
H 1.6386 -2.8237 -3.6276
C 0.7384 -2.6893 -3.0443
C 0.5300 1.9415 -1.4390
C -1.6582 -2.6125 -2.8934
C -0.5073 -2.7636 -3.6595
H 3.0928 2.9067 0.2298
C -1.4957 1.3874 0.8480
C 0.6909 0.8475 -0.3738
C 1.9763 2.4142 -1.6197
F -2.6058 -1.4358 2.5522
H -1.0128 1.8660 1.7002
H 1.1586 2.1765 1.0569
C 0.7575 -0.0675 3.1974
H -2.5202 3.1995 0.2545
H 2.0324 3.4800 -1.8365
O 2.0513 -0.3218 2.7231
F -1.5541 -1.5787 4.4281
H -2.4126 0.9280 1.2187
H -2.6316 -2.6858 -3.3577
H -2.4605 -2.2672 -0.9237
C -0.6190 0.3090 0.2134
C -1.5687 -2.3713 -1.5274
H 1.8011 -2.4233 -1.1882
S -0.4353 3.3414 -0.8119
H 0.4730 0.9754 3.0397
N -0.2146 -2.0975 0.4780

OC[C@H](/C(=N/c1ccccc1)[C@H]1CCS[C@@H]2CCN[C@H]21)C(F)(F)F, C17H21F3N2OS

Harmonic vibrations (cm^-1): 26, 40, 52, 56, 67, 73, 89, 103, 124, 126, 144, 169, 176, 208, 224, 243, 269, 288, 307, 313, 323, 351, 375, 413, 432, 453, 478, 492, 513, 533, 552, 575, 601, 610, 622, 628, 680, 685, 709, 717, 765, 767, 785, 792, 825, 840, 854, 869, 884, 902, 920, 930, 950, 958, 980, 985, 993, 1002, 1006, 1016, 1030, 1046, 1057, 1073, 1096, 1109, 1120, 1124, 1134, 1155, 1172, 1172, 1187, 1192, 1195, 1206, 1214, 1226, 1251, 1266, 1271, 1293, 1305, 1309, 1314, 1326, 1336, 1349, 1350, 1353, 1368, 1378, 1384, 1389, 1406, 1436, 1444, 1466, 1472, 1478, 1483, 1500, 1518, 1524, 1529, 1624, 1645, 1726, 2982, 3023, 3031, 3038, 3044, 3045, 3055, 3078, 3085, 3096, 3104, 3114, 3122, 3160, 3181, 3184, 3194, 3200, 3212, 3547, 3709
Zero-point energy: 9.985 eV
Entropy at 298.15 K (vibrations below 60 cm^-1 counted as 60): 644.1 J/(mol K)
Rotational constants (GHz): 0.288, 0.198, 0.153

45
C17H21F3N2OS
F -1.0690 -3.7693 0.7302
H -0.2173 0.5116 -5.4065
H 3.1478 -0.4573 0.0268
C -0.8190 -1.6554 1.8246
F -1.0444 -3.7479 2.8834
H 2.1643 1.1223 1.7601
C -0.3059 2.5518 2.4169
H 1.4898 3.6019 1.7846
C 0.5540 3.2395 1.3545
S 2.2142 2.3414 -0.7149
O -3.1888 -1.8863 1.1538
C -0.7757 -0.6029 -1.7440
H 0.2004 -2.4256 -2.3042
H -0.0509 1.8411 -0.1639
F 0.7699 -3.3977 1.7731
H -1.3582 2.5859 2.1304
H 1.5903 -1.1225 1.4704
C -0.2587 -1.0001 0.5646
H -0.2613 -1.2936 2.6861
C 2.1452 0.6881 -1.4536
C -0.1343 -1.4549 -2.6433
C -2.2927 -1.3202 2.0777
C 0.0696 -1.0477 -3.9553
C 1.1544 -0.4418 0.7349
H -2.8182 -1.6932 0.2824
H 0.0495 4.0714 0.8682
H -1.4424 1.9790 -3.8313
H -2.5736 -1.6963 3.0597
C 0.8447 2.0804 0.4154
H 1.2802 0.6505 -2.1071
C -1.0685 1.0202 -3.5009
H 3.0327 0.6112 -2.0809
H -2.3614 -0.2285 2.0983
H 2.0674 -1.3984 -0.9789
C -1.2811 0.6186 -2.1873
H 0.5498 0.9280 3.3535
C -0.3825 0.1961 -4.3868
N 0.1441 1.1388 2.4531
H -0.2142 3.0179 3.3965
N -1.0450 -1.0419 -0.4371
C 1.1457 0.9511 1.3896
H 0.5823 -1.7055 -4.6429
C 2.1597 -0.4544 -0.4393
C -0.5588 -3.1513 1.7903
H -1.8337 1.2457 -1.5010

OC[C@H](C(F)F)C(F)(F)[C@@H]1CCNC1, C8H13F4NO

Harmonic vibrations (cm^-1): 45, 61, 67, 84, 117, 140, 191, 208, 254, 267, 274, 308, 324, 333, 406, 421, 471, 545, 551, 608, 650, 694, 754, 834, 851, 885, 899, 942, 960, 991, 1002, 1004, 1020, 1046, 1079, 1115, 1116, 1133, 1145, 1162, 1215, 1220, 1223, 1249, 1253, 1265, 1305, 1319, 1333, 1340, 1355, 1390, 1402, 1411, 1420, 1438, 1447, 1452, 1496, 1518, 1522, 1533, 2972, 2996, 3040, 3072, 3081, 3103, 3109, 3111, 3120, 3129, 3131, 3539, 3842
Zero-point energy: 5.970 eV
Entropy at 298.15 K (vibrations below 60 cm^-1 counted as 60): 488.8 J/(mol K)
Rotational constants (GHz): 1.307, 0.414, 0.403

27
C8H13F4NO
F 0.8097 0.0351 1.8757
H 3.1809 1.3244 -2.1745
H -2.2320 0.7401 -0.1618
C 1.4921 0.2128 -2.5835
H -0.5511 0.8331 -2.2363
H -1.6846 1.1667 2.5556
F -1.4940 -0.8647 3.2362
H 1.3496 0.4436 -3.6370
H -0.4949 -2.3234 2.3231
H -0.2430 -0.8509 -1.8119
C 0.2923 -0.4025 0.6887
C -1.3267 -1.6502 2.1317
C -1.1659 -0.8019 0.8834
H 2.0102 -0.7518 -2.5028
C 0.1787 0.1528 -1.8029
O -1.7687 1.4676 1.6480
F -2.4616 -2.3908 2.0200
C -2.1544 0.3651 0.8569
H -1.4114 -1.4639 0.0514
H 0.0065 1.5158 -0.1038
H 2.3301 1.8222 0.1375
C 2.0592 0.9726 -0.4837
H 2.6620 0.1087 -0.1798
H -3.1390 -0.0115 1.1448
N 2.2077 1.2874 -1.9026
F 0.9825 -1.5619 0.4080
C 0.5658 0.6255 -0.3804